## Enthalpies of isomers of C2H6O4S2 (calculated, isolated molecules, 298.15 K, ±0.4 kcal/mol)

| isomer | ΔH relative to the lowest isomer listed (kcal/mol) |
| --- | --- |
| COS(=O)(=O)OCS | 11.6 |
| C[S@@](=O)CS(=O)(=O)O | 10.3 |
| CSCOS(=O)(=O)O | 0.0 |